Conformers, computed (isolated molecules, atoms numbered as in the SMILES, hydrogens last, ±0.1 kcal/mol)

CC(C)[C@]1(C(F)F)C[C@@H](O)CS1

conformer: shape | energy above the lowest (kcal/mol)
- 1: C1-C2-C4-C5 -59°; C2-C4-C5-F6 -176°; C8-C9-O10-H24 -170° | 0.00
- 2: C1-C2-C4-C5 177°; C2-C4-C5-F6 -58°; C8-C9-O10-H24 -68° | 0.37
- 3: C1-C2-C4-C5 -177°; C2-C4-C5-F6 -72°; C8-C9-O10-H24 175° | 1.08
- 4: C1-C2-C4-C5 176°; C2-C4-C5-F6 -74°; C8-C9-O10-H24 -71° | 1.74
- 5: C1-C2-C4-C5 170°; C2-C4-C5-F6 -57°; C8-C9-O10-H24 57° | 1.91

CN(COC(F)(F)F)N=O

- 1: C1-N2-C3-O4 -60°; N2-C3-O4-C5 -73°; C3-O4-C5-F6 70°; C1-N2-N9-O10 -6° | 0.00
- 2: C1-N2-C3-O4 -67°; N2-C3-O4-C5 164°; C3-O4-C5-F6 -63°; C1-N2-N9-O10 -6° | 0.44
- 3: C1-N2-C3-O4 -70°; N2-C3-O4-C5 124°; C3-O4-C5-F6 179°; C1-N2-N9-O10 -5° | 0.44
- 4: C1-N2-C3-O4 65°; N2-C3-O4-C5 84°; C3-O4-C5-F6 56°; C1-N2-N9-O10 -176° | 2.07
- 5: C1-N2-C3-O4 -103°; N2-C3-O4-C5 71°; C3-O4-C5-F6 -74°; C1-N2-N9-O10 -179° | 2.76

15
CN(COC(F)(F)F)N=O conformer 1, 0.00 kcal/mol
C -0.1649 -1.7584 0.5475
N 0.4942 -0.7856 -0.3008
C 1.0797 0.4049 0.2093
O 0.1405 1.2545 0.8855
C -0.7459 1.9151 0.1160
F -1.6552 1.1031 -0.4280
F -1.3776 2.7852 0.8811
F -0.1599 2.5732 -0.8847
N 0.3310 -0.8211 -1.6338
O -0.3018 -1.7801 -2.0273
H 0.1167 -1.5522 1.5754
H -1.2456 -1.6822 0.4373
H 0.1423 -2.7604 0.2617
H 1.5429 0.9270 -0.6231
H 1.8038 0.1769 0.9839

15
CN(COC(F)(F)F)N=O conformer 2, 0.44 kcal/mol
C -0.7525 -0.9400 1.5253
N 0.2441 0.0462 1.1556
C 0.1913 0.7658 -0.0590
O 0.4060 -0.1699 -1.1380
C 0.0513 0.2813 -2.3493
F -1.2628 0.5309 -2.4335
F 0.3570 -0.6345 -3.2447
F 0.6747 1.4202 -2.6690
N 1.4091 0.1264 1.8200
O 1.4766 -0.6085 2.7843
H -1.6137 -0.8047 0.8785
H -0.3528 -1.9450 1.4034
H -1.0329 -0.8029 2.5659
H 0.9880 1.5038 -0.0503
H -0.7834 1.2310 -0.1893

15
CN(COC(F)(F)F)N=O conformer 3, 0.44 kcal/mol
C 0.9149 1.4797 0.2317
N 1.0632 0.2076 -0.4486
C -0.0322 -0.6289 -0.7735
O -0.5926 -1.2074 0.4253
C -1.8957 -0.9761 0.6248
F -2.2628 -1.5746 1.7381
F -2.6556 -1.4320 -0.3772
F -2.1709 0.3329 0.7379
N 2.2694 -0.3755 -0.5523
O 3.1832 0.2999 -0.1247
H -0.1158 1.8007 0.1250
H 1.5888 2.2058 -0.2140
H 1.1636 1.3795 1.2872
H -0.8019 -0.0684 -1.2972
H 0.3444 -1.4432 -1.3825

15
CN(COC(F)(F)F)N=O conformer 4, 2.07 kcal/mol
C 1.3209 1.4964 0.3696
N 0.5907 0.3198 0.7833
C -0.8112 0.2045 0.5378
O -1.1173 0.1436 -0.8617
C -1.0351 -1.0715 -1.4377
F -1.8004 -1.9746 -0.8250
F -1.4435 -0.9520 -2.6876
F 0.2089 -1.5508 -1.4460
N 1.3282 -0.6978 1.2773
O 0.7144 -1.7086 1.5452
H 0.9374 2.3782 0.8808
H 2.3614 1.3437 0.6382
H 1.2385 1.6395 -0.7064
H -1.3136 1.1048 0.8762
H -1.1794 -0.6752 1.0560

O=C(Nc1ccccn1)N[C@]12CNN[C@@H]1CCCN2

- 1: O1-C2-N3-C4 176°; C2-N3-C4-C5 -177°; O1-C2-N10-C11 -4°; C2-N10-C11-C12 -75°; N10 on C11 axial; C12 on C11 equatorial; N14 on C15 equatorial; hydrogen bond N10-H···N9 1.92 Å; hydrogen bond N19-H···O1 2.26 Å | 0.00
- 2: O1-C2-N3-C4 175°; C2-N3-C4-C5 -173°; O1-C2-N10-C11 -5°; C2-N10-C11-C12 -71°; N10 on C11 axial; C12 on C11 equatorial; N14 on C15 equatorial; hydrogen bond N10-H···N9 1.90 Å | 0.85
- 3: O1-C2-N3-C4 -1°; C2-N3-C4-C5 8°; O1-C2-N10-C11 -13°; C2-N10-C11-C12 -69°; N10 on C11 axial; C12 on C11 equatorial; N14 on C15 equatorial; hydrogen bond N19-H···O1 2.24 Å | 5.01
- 4: O1-C2-N3-C4 -176°; C2-N3-C4-C5 -179°; O1-C2-N10-C11 7°; C2-N10-C11-C12 -74°; N10 on C11 axial; C12 on C11 equatorial; N14 on C15 equatorial; hydrogen bond N10-H···N9 1.90 Å | 5.50
- 5: O1-C2-N3-C4 -175°; C2-N3-C4-C5 178°; O1-C2-N10-C11 10°; C2-N10-C11-C12 -61°; N10 on C11 axial; C12 on C11 equatorial; N14 on C15 equatorial; hydrogen bond N10-H···N9 1.88 Å | 6.91

CS(=O)(=O)[C@H]1C=CCC[C@H]1OC(F)(F)F

- 1: C1-S2-C5-C6 -52°; C9-C10-O11-C12 -85°; C10-O11-C12-F13 -53° | 0.00
- 2: C1-S2-C5-C6 165°; C9-C10-O11-C12 -138°; C10-O11-C12-F13 -58° | 0.33
- 3: C1-S2-C5-C6 -79°; C9-C10-O11-C12 -139°; C10-O11-C12-F13 68° | 3.29
- 4: C1-S2-C5-C6 77°; C9-C10-O11-C12 -93°; C10-O11-C12-F13 -61° | 3.85

S[C@H]1CO[C@H](Cc2ccccc2)C1

- 1: H14-S1-C2-C3 -60°; O4-C5-C6-C7 -66°; C5-C6-C7-C8 -98° | 0.00
- 2: H14-S1-C2-C3 71°; O4-C5-C6-C7 -67°; C5-C6-C7-C8 78° | 0.16
- 3: H14-S1-C2-C3 -46°; O4-C5-C6-C7 -62°; C5-C6-C7-C8 77° | 0.52
- 4: H14-S1-C2-C3 -43°; O4-C5-C6-C7 177°; C5-C6-C7-C8 -76° | 1.29

S[C@H]1CO[C@@H](Cc2ccccc2)C1

- 1: H14-S1-C2-C3 -62°; O4-C5-C6-C7 63°; C5-C6-C7-C8 101° | 0.00
- 2: H14-S1-C2-C3 -62°; O4-C5-C6-C7 62°; C5-C6-C7-C8 -77° | 0.52
- 3: H14-S1-C2-C3 70°; O4-C5-C6-C7 64°; C5-C6-C7-C8 103° | 1.04
- 4: H14-S1-C2-C3 -45°; O4-C5-C6-C7 -174°; C5-C6-C7-C8 -103° | 1.40
- 5: H14-S1-C2-C3 -60°; O4-C5-C6-C7 -175°; C5-C6-C7-C8 -99° | 1.43